Conformers, calculated (isolated molecules, atoms numbered as in the SMILES, hydrogens last, ±0.4 kJ/mol)

F/C=C\C=C\c1cccs1:

| conformer | shape | ΔE (kJ/mol) |
| --- | --- | --- |
| 1 | C2-C3-C4-C5 -180°; C4-C5-C6-C7 180° | 0.00 |
| 2 | C2-C3-C4-C5 180°; C4-C5-C6-C7 1° | 4.19 |
| 3 | C2-C3-C4-C5 1°; C4-C5-C6-C7 -179° | 10.09 |
| 4 | C2-C3-C4-C5 -1°; C4-C5-C6-C7 -3° | 15.25 |

FC/C=C/C=C/C(F)(F)F:

| conformer | shape | ΔE (kJ/mol) |
| --- | --- | --- |
| 1 | F1-C2-C3-C4 0°; C3-C4-C5-C6 -180°; C5-C6-C7-F8 -121° | 0.00 |
| 2 | F1-C2-C3-C4 -3°; C3-C4-C5-C6 -37°; C5-C6-C7-F8 119° | 12.30 |

FC/C=C/C=C\C(F)(F)F:

| conformer | shape | ΔE (kJ/mol) |
| --- | --- | --- |
| 1 | F1-C2-C3-C4 0°; C3-C4-C5-C6 -180°; C5-C6-C7-F8 1° | 0.00 |
| 2 | F1-C2-C3-C4 -1°; C3-C4-C5-C6 -44°; C5-C6-C7-F8 -39° | 12.56 |
| 3 | F1-C2-C3-C4 -123°; C3-C4-C5-C6 -44°; C5-C6-C7-F8 -39° | 17.01 |

FC/C=C\C=C/C(F)(F)F:

| conformer | shape | ΔE (kJ/mol) |
| --- | --- | --- |
| 1 | F1-C2-C3-C4 -132°; C3-C4-C5-C6 -174°; C5-C6-C7-F8 -118° | 0.00 |
| 2 | F1-C2-C3-C4 -134°; C3-C4-C5-C6 -56°; C5-C6-C7-F8 -133° | 8.72 |
| 3 | F1-C2-C3-C4 124°; C3-C4-C5-C6 -66°; C5-C6-C7-F8 -140° | 14.93 |
| 4 | F1-C2-C3-C4 -12°; C3-C4-C5-C6 -60°; C5-C6-C7-F8 -1° | 17.71 |